**Conformers, calculated (isolated molecules, atoms numbered as in the SMILES, hydrogens last, machine-learned potential, ±0.1 kcal/mol)**

**CCO[C@H]1CCN[C@@H](/C=N\O)C1**

conformer	shape	relative energy (kcal/mol)
1	C1-C2-O3-C4 -173°; C2-O3-C4-C5 168°; N7-C8-C9-N10 -158°; C9-N10-O11-H26 178°; O3 on C4 equatorial; C9 on C8 equatorial	0.00
2	C1-C2-O3-C4 -173°; C2-O3-C4-C5 167°; N7-C8-C9-N10 -159°; C9-N10-O11-H26 177°; O3 on C4 equatorial; C9 on C8 equatorial	0.92
3	C1-C2-O3-C4 85°; C2-O3-C4-C5 84°; N7-C8-C9-N10 -156°; C9-N10-O11-H26 179°; O3 on C4 equatorial; C9 on C8 equatorial	1.41

**CCO[C@H]1CCN[C@H](/C=N/O)[C@@H]1B(O)O**

conformer	shape	relative energy (kcal/mol)
1	C1-C2-O3-C4 -82°; C2-O3-C4-C5 158°; N7-C8-C9-N10 119°; C9-N10-O11-H29 -179°; C8-C12-B13-O14 154°; O3 on C4 axial; C9 on C8 equatorial; B13 on C12 axial; hydrogen bond O15-H···N7 1.92 Å	0.00
2	C1-C2-O3-C4 176°; C2-O3-C4-C5 77°; N7-C8-C9-N10 11°; C9-N10-O11-H29 177°; C8-C12-B13-O14 153°; O3 on C4 axial; C9 on C8 equatorial; B13 on C12 axial; hydrogen bond O15-H···N7 1.93 Å	2.09
3	C1-C2-O3-C4 -166°; C2-O3-C4-C5 170°; N7-C8-C9-N10 -125°; C9-N10-O11-H29 178°; C8-C12-B13-O14 149°; O3 on C4 axial; C9 on C8 equatorial; B13 on C12 axial; hydrogen bond N7-H···O15 2.29 Å	6.52
4	C1-C2-O3-C4 -175°; C2-O3-C4-C5 164°; N7-C8-C9-N10 124°; C9-N10-O11-H29 180°; C8-C12-B13-O14 47°; O3 on C4 axial; C9 on C8 equatorial; B13 on C12 axial	7.74